# Conformers of c1cnnc(CNc2nnon2)c1, calculated (isolated molecules, atoms numbered as in the SMILES, hydrogens last, ±0.004 eV)

conformer: shape, relative energy (eV)
1: N4-C5-C6-N7 -15°; C5-C6-N7-C8 168°; C6-N7-C8-N9 -170°, 0.000
2: N4-C5-C6-N7 63°; C5-C6-N7-C8 69°; C6-N7-C8-N9 -166°, 0.011
3: N4-C5-C6-N7 68°; C5-C6-N7-C8 68°; C6-N7-C8-N9 27°, 0.059
4: N4-C5-C6-N7 -16°; C5-C6-N7-C8 169°; C6-N7-C8-N9 19°, 0.063